Computed forces (±0.009 eV/Å), one bond to hydrogen stretched or pressed. Atoms in the order of the SMILES, hydrogens last

| molecule | bond | relaxed length (Å) | length (Å) | force on H, away from its neighbour (eV/Å) | energy above the relaxed shape (eV) |
| --- | --- | --- | --- | --- | --- |
| CC(=O)CC(=O)/N=C/F | C1–H11 | 1.089 | 1.417 | -4.517 | 1.000 |
| NC(=O)C1=C[C@H](S)C1 | C8–H15 | 1.087 | 1.001 | 3.742 | 0.150 |
| OC=C(C1CC1)C1CC1 | C2–H11 | 1.079 | 1.403 | -4.855 | 1.060 |
| O=C(O)CC(=O)CC(=O)c1ccc(F)cc1 | C4–H18 | 1.088 | 1.414 | -4.615 | 1.017 |
| C=C/C=C(\C(=O)COC)N(C)C | C11–H22 | 1.088 | 0.956 | 6.520 | 0.377 |
| CCN(C)/C=C\Br | C1–H9 | 1.090 | 1.198 | -2.632 | 0.158 |